Reaction thermochemistry (computed, gas phase, 298.15 K, from a machine-learned potential, ±0.03 eV)

{"reaction": "NC(c1csnn1)c1nsnc1O + methane (C) = Cc1nsnc1O + NCc1csnn1", "heat_of_reaction_ev": 0.278, "delta_g_ev": 0.104}
{"reaction": "NC(c1csnn1)c1nsnc1O + nitric acid (O[N+](=O)[O-]) = NC(c1nsnc1O)c1nnsc1[N+](=O)[O-] + water (O)", "heat_of_reaction_ev": -0.816, "delta_g_ev": -0.740}
{"reaction": "N#CCNS(=O)(=O)CC(N)=O + water (O) = ammonia (N) + N#CCNS(=O)(=O)CC(=O)O", "heat_of_reaction_ev": 0.134, "delta_g_ev": 0.142}
{"reaction": "N#CCNS(=O)(=O)CC(N)=O + methane (C) = acetonitrile (CC#N) + CNS(=O)(=O)CC(N)=O", "heat_of_reaction_ev": -0.051, "delta_g_ev": -0.130}
{"reaction": "COC(=O)C(=O)CC(=O)O + methanol (CO) = COC(=O)CC(=O)C(=O)OC + water (O)", "heat_of_reaction_ev": -0.231, "delta_g_ev": -0.174}
{"reaction": "COC(=O)C(=O)CC(=O)O + hydrogen ([H][H]) = COC(=O)C(O)CC(=O)O", "heat_of_reaction_ev": -0.986, "delta_g_ev": -0.586}